**Geometry and vibrations, calculated (isolated molecules, Å, at the energy minimum)**

C#CC1=C[C@@H]1O, C5H4O

10
C#CC1=C[C@@H]1O
C 1.1335 -0.4734 -0.4276
H 1.8355 -1.1118 0.0924
H 0.3283 -0.4143 -2.1806
C -2.2868 -0.0638 1.4556
C -1.2123 0.0906 0.9263
H -3.2310 -0.1906 1.9236
C 0.0338 0.2185 0.3026
O 0.9515 -0.9824 -1.7209
H 1.4277 1.9579 -0.2417
C 1.0198 0.9693 -0.1298

Harmonic vibrations (cm^-1): 126, 182, 283, 352, 430, 508, 598, 631, 662, 682, 767, 932, 1010, 1051, 1069, 1238, 1270, 1425, 1737, 2168, 3165, 3264, 3463, 3826
Zero-point energy: 184 kJ/mol
Entropy at 298.15 K (vibrations below 60 cm^-1 counted as 60): 323.1 J/(mol K)
Rotational constants (GHz): 9.685, 2.250, 1.937

C#C[C@@H]1C=C1C(F)F, C6H4F2

12
C#C[C@@H]1C=C1C(F)F
H -0.6432 -2.3272 0.7263
F 1.7154 1.2973 1.6968
C -0.4241 -0.1020 -1.7430
H -1.7841 0.7721 -3.3334
F 0.0468 0.5404 2.8914
C -0.1502 -1.4186 0.4403
C 0.4430 -0.6509 -0.7209
H 1.4362 -0.9137 -1.0655
H -0.1815 1.7639 1.3401
C 0.2728 -0.2308 0.7140
C 0.4173 0.9055 1.6418
C -1.1485 0.3640 -2.5877

Harmonic vibrations (cm^-1): 47, 83, 154, 204, 249, 354, 504, 529, 558, 626, 648, 666, 743, 830, 919, 997, 1012, 1048, 1116, 1141, 1193, 1372, 1382, 1412, 1842, 2168, 3099, 3132, 3303, 3463
Zero-point energy: 208 kJ/mol
Entropy at 298.15 K (vibrations below 60 cm^-1 counted as 60): 370.4 J/(mol K)
Rotational constants (GHz): 4.305, 1.118, 1.040

C#C[C@@H]1C=C1C=O, C6H4O

11
C#C[C@@H]1C=C1C=O
C 0.4887 -0.1395 1.3474
C 0.2423 -1.3350 -0.9018
H -0.7177 -2.9775 -2.1351
O -0.9703 2.4894 -0.7177
C -0.2659 -2.2118 -1.5554
C 0.0075 0.7620 0.5467
C -0.8108 1.9569 0.3548
H 0.5855 -0.5802 2.3217
H 1.8617 -0.0242 -0.4192
H -1.2778 2.3502 1.2707
C 0.8569 -0.2902 -0.1121

Harmonic vibrations (cm^-1): 72, 126, 181, 216, 295, 519, 537, 576, 628, 667, 733, 751, 907, 979, 998, 1044, 1071, 1222, 1366, 1405, 1734, 1784, 2172, 2973, 3133, 3290, 3464
Zero-point energy: 196 kJ/mol
Entropy at 298.15 K (vibrations below 60 cm^-1 counted as 60): 349.2 J/(mol K)
Rotational constants (GHz): 5.110, 1.794, 1.428

C#C[C@@H]1C=C1Oc1ccccc1, C11H8O

20
C#C[C@@H]1C=C1Oc1ccccc1
C -3.0655 -2.6289 2.5300
H 1.7347 1.5333 1.6770
C 1.7932 1.2316 0.6416
H -3.1574 -3.4741 3.1650
H -2.4130 -1.0887 -1.4434
O -0.4001 0.4697 0.8956
C 0.6910 0.6229 0.0541
H -0.1455 -0.2588 -1.7197
C -1.5002 -0.1048 0.4300
C -2.2279 -0.6789 -0.4708
C 2.9376 1.4356 -0.1136
C -2.8281 -0.5177 0.9347
H -3.5914 0.2393 1.0878
H 3.8727 1.1948 -2.0345
H 3.7968 1.9088 0.3394
H 1.8954 0.1109 -3.0482
C 1.8707 0.4265 -2.0151
C -2.9554 -1.6694 1.8071
C 2.9811 1.0337 -1.4466
C 0.7115 0.2140 -1.2706

Harmonic vibrations (cm^-1): 10, 39, 106, 150, 206, 243, 319, 360, 387, 417, 510, 526, 560, 619, 624, 648, 659, 676, 698, 764, 785, 823, 832, 907, 930, 980, 989, 1001, 1019, 1044, 1052, 1073, 1102, 1172, 1188, 1234, 1266, 1332, 1354, 1372, 1494, 1530, 1642, 1652, 1855, 2167, 3106, 3189, 3197, 3209, 3216, 3248, 3309, 3464
Zero-point energy: 396 kJ/mol
Entropy at 298.15 K (vibrations below 60 cm^-1 counted as 60): 422.4 J/(mol K)
Rotational constants (GHz): 2.878, 0.451, 0.419

C#C[C@@H]1C=C1S(C)(=O)=O, C6H6O2S

15
C#C[C@@H]1C=C1S(C)(=O)=O
H 1.1372 -2.4549 1.3747
H -1.9005 1.5166 3.0452
C -1.6134 0.7416 2.3788
H 1.1575 1.7900 -0.2442
C 0.5733 1.5326 -1.1228
H 0.8714 2.1360 -1.9777
C 0.3144 -0.9788 -0.1684
C -0.8855 -1.1958 0.7190
H -0.4923 1.6317 -0.9338
H -1.6941 -1.8172 0.3528
O 0.0754 -0.4937 -2.6702
O 2.3262 -0.3300 -1.6328
C 0.5030 -1.7942 0.8157
C -1.2854 -0.1475 1.6325
S 0.9129 -0.1362 -1.5687

Harmonic vibrations (cm^-1): 37, 63, 129, 180, 193, 207, 312, 338, 352, 454, 503, 526, 585, 619, 636, 668, 747, 787, 871, 943, 978, 982, 994, 1044, 1171, 1196, 1356, 1367, 1393, 1456, 1459, 1774, 2169, 3060, 3137, 3167, 3178, 3302, 3461
Zero-point energy: 274 kJ/mol
Entropy at 298.15 K (vibrations below 60 cm^-1 counted as 60): 406.8 J/(mol K)
Rotational constants (GHz): 2.691, 0.957, 0.855

C#C[C@@H]1C=C1[S@](C)=O, C6H6OS

14
C#C[C@@H]1C=C1[S@](C)=O
H -2.5406 -0.9590 0.2298
H 4.1625 0.4138 -1.3362
C 0.5008 0.8611 -0.8997
C -0.0269 1.7359 0.2148
H -0.1011 2.7447 0.5709
H -0.0740 0.7800 -1.8161
O -1.2735 -0.3138 2.6433
C 1.9268 0.6861 -1.0709
C -0.1683 0.4630 0.3973
S -0.5258 -0.8545 1.4950
C 3.1157 0.5413 -1.2143
H -2.0606 -2.5379 0.9167
H -1.2193 -1.9145 -0.5307
C -1.7156 -1.6462 0.4001

Harmonic vibrations (cm^-1): 44, 75, 128, 194, 212, 234, 295, 356, 407, 523, 556, 610, 632, 666, 690, 724, 872, 929, 956, 979, 984, 1043, 1137, 1169, 1330, 1366, 1455, 1472, 1754, 2168, 3048, 3118, 3157, 3164, 3306, 3464
Zero-point energy: 259 kJ/mol
Entropy at 298.15 K (vibrations below 60 cm^-1 counted as 60): 394.2 J/(mol K)
Rotational constants (GHz): 3.660, 0.968, 0.927